Geometry, calculated (isolated molecules, Å, at the energy minimum)

**COCOCc1snc(C#N)c1/C=N/O, C8H9N3O3S**

24
COCOCc1snc(C#N)c1/C=N/O C8H9N3O3S
O -1.437 -0.922 2.758
H 0.465 -1.565 3.298
C 2.253 1.214 -2.130
H -2.128 -0.609 0.915
N 2.498 1.469 -4.697
C 0.158 0.539 0.900
H 0.525 0.831 1.886
H -0.182 0.887 -3.373
C -0.225 0.759 -2.294
N 3.299 1.358 -1.332
S 2.800 1.139 0.206
H -0.761 1.093 0.695
C -0.584 -1.747 3.533
C 1.167 0.853 -0.153
C 0.999 0.923 -1.523
H -1.458 -2.259 1.193
H -0.772 -1.508 4.575
N -1.332 0.477 -1.718
O -2.352 0.393 -2.662
H -0.807 -2.803 3.356
O -0.092 -0.855 0.852
H -3.120 0.166 -2.132
C -1.341 -1.192 1.395
C 2.425 1.360 -3.547

Rotational constants (GHz): 0.789, 0.338, 0.246

**COCOCc1snc(C#N)c1/C=N\O, C8H9N3O3S**

24
COCOCc1snc(C#N)c1/C=N\O C8H9N3O3S
C 0.520 1.025 -0.372
C -1.632 1.627 -0.849
C 1.457 -1.250 1.626
H 1.764 -0.656 -0.736
N -4.030 1.316 -1.783
H -1.756 -1.261 -1.314
O 2.004 -0.019 1.224
H 1.817 -2.051 0.977
H 1.216 -0.926 -3.700
C -0.571 -0.482 2.514
N -0.216 -1.225 -2.561
O 0.069 -1.302 1.549
H -1.637 -0.665 2.426
C -0.642 0.613 -0.980
O 0.869 -0.434 -2.952
C -2.966 1.489 -1.361
H 1.803 -1.390 2.652
S 0.274 2.590 0.256
H -0.239 -0.745 3.521
H -0.366 0.575 2.337
H 2.644 0.855 -0.483
C -0.893 -0.685 -1.621
C 1.794 0.263 -0.151
N -1.283 2.737 -0.222

Rotational constants (GHz): 0.671, 0.458, 0.396

**COCON(C/N=N\c1ncccn1)c1cccc(S(N)(=O)=O)c1, C13H16N6O4S**

40
COCON(C/N=N\c1ncccn1)c1cccc(S(N)(=O)=O)c1 C13H16N6O4S
H 1.564 -0.163 0.888
N -4.768 2.391 1.054
H 1.295 -1.527 -0.225
H -5.284 3.043 1.625
H 0.417 4.096 1.653
H 1.403 2.024 0.784
H -5.320 1.611 0.731
N 0.048 -2.241 1.921
C -1.759 1.616 -0.365
C 3.512 -2.957 2.298
S -3.994 3.151 -0.178
C -2.292 2.802 0.129
H -0.327 0.555 -3.033
H 2.429 -5.736 0.749
C -1.537 3.707 0.858
C 1.935 -0.484 -3.122
N 2.368 -2.269 2.316
C -0.424 1.326 -0.114
C 1.322 -2.897 1.787
C 0.355 2.230 0.615
H 2.634 -1.009 -3.767
O -0.708 -0.619 -1.393
N -0.200 -1.218 1.267
H -2.370 0.936 -0.936
H 1.802 0.536 -3.489
C -0.200 3.404 1.099
C 0.818 -0.711 0.317
H 4.371 -2.469 2.738
C 3.606 -4.224 1.743
N 0.210 0.170 -0.649
H 2.335 -0.439 -2.110
H -1.270 -0.965 -3.254
O 0.714 -1.203 -3.174
H -1.980 4.628 1.205
C -0.413 -0.504 -2.771
O -4.357 2.488 -1.389
C 2.441 -4.757 1.209
N 1.277 -4.106 1.243
O -4.189 4.552 0.010
H 4.537 -4.768 1.729

Rotational constants (GHz): 0.409, 0.105, 0.097

**COCO/N=C/c1onc(OCCN)c1C(F)(F)CO, C10H15F2N3O5**

35
COCO/N=C/c1onc(OCCN)c1C(F)(F)CO C10H15F2N3O5
H -2.321 -3.802 3.054
C -0.342 0.308 0.523
H 3.232 1.830 -4.040
O 3.679 3.099 -2.535
H -2.559 -0.634 -1.003
H 2.139 4.097 -1.616
F -1.310 1.557 -1.214
C -0.682 0.375 -0.930
C -2.703 -1.827 2.379
H -1.469 -4.477 0.799
C 0.760 0.754 1.193
O -1.006 -2.004 -1.203
N -2.078 -3.678 0.919
C -1.571 -0.747 -1.446
N -0.474 -0.327 2.711
H -3.763 -1.972 2.177
H 2.740 1.244 -2.435
H -2.580 -1.387 3.367
O 0.705 0.375 2.484
H -1.458 -2.438 -0.459
H 1.806 2.524 -3.225
C 2.809 2.116 -3.082
H -0.892 -2.955 2.468
H -1.647 -0.585 -2.522
C 1.947 1.525 0.871
O 3.152 2.959 -0.258
H -3.022 -4.004 0.754
C -1.081 -0.343 1.552
C -1.948 -3.134 2.271
N 1.941 2.304 -0.143
C 3.162 3.756 -1.441
H 2.804 1.445 1.532
H 3.837 4.577 -1.217
O -2.278 -0.904 1.368
F 0.469 0.373 -1.655

Rotational constants (GHz): 0.678, 0.187, 0.163

**COCO/N=C\c1onc(OCCN)c1C(F)(F)CO, C10H15F2N3O5**

35
COCO/N=C\c1onc(OCCN)c1C(F)(F)CO C10H15F2N3O5
C -0.563 -0.393 0.404
C -0.170 0.402 -0.797
C 2.601 -2.227 -1.874
O -1.079 1.393 1.965
C -1.011 0.103 1.664
F -0.332 -0.375 -1.904
H -1.125 -3.687 -0.306
C -0.384 -2.900 -0.291
H -2.789 4.669 2.372
H 1.750 -2.995 -4.209
H 3.502 -1.834 -1.412
C 1.409 -2.007 -3.896
H 1.371 -1.345 -4.755
F -1.040 1.440 -0.946
N 0.643 -3.113 -1.025
C -0.633 -1.739 0.566
H -0.731 3.628 3.215
N -2.692 3.665 2.329
C -1.628 1.702 3.262
H -2.354 3.440 1.401
O 2.344 -1.434 -2.984
H -0.966 1.304 4.031
H 1.884 0.181 -0.275
O 1.733 1.322 -2.001
H 2.702 -3.279 -2.146
H 0.421 -2.085 -3.450
C 1.257 0.940 -0.742
C -1.734 3.201 3.324
H 1.928 0.511 -2.488
H -2.608 1.234 3.346
O 1.598 -2.115 -0.880
O -1.106 -2.038 1.791
H 1.237 1.820 -0.101
N -1.336 -0.855 2.496
H -2.101 3.467 4.316

Rotational constants (GHz): 0.630, 0.212, 0.176